# Conformers (calculated, gas phase, atoms numbered as in the SMILES, hydrogens last, ±0.4 kJ/mol)

## C=C[C@@H]1CC[C@@H](CC2NCCCN2)CN1

conformer	shape	relative energy (kJ/mol)
1	C1-C2-C3-C4 112°; C5-C6-C7-C8 82°; C6-C7-C8-N9 172°; C2 on C3 equatorial; C7 on C6 equatorial; C7 on C8 equatorial	0.0
2	C1-C2-C3-C4 111°; C5-C6-C7-C8 -141°; C6-C7-C8-N9 -57°; C2 on C3 equatorial; C7 on C6 equatorial; C7 on C8 equatorial	0.0
3	C1-C2-C3-C4 -117°; C5-C6-C7-C8 -59°; C6-C7-C8-N9 -179°; C2 on C3 equatorial; C7 on C6 equatorial; C7 on C8 axial	1.4
4	C1-C2-C3-C4 111°; C5-C6-C7-C8 -59°; C6-C7-C8-N9 -179°; C2 on C3 equatorial; C7 on C6 equatorial; C7 on C8 axial	3.1
5	C1-C2-C3-C4 -6°; C5-C6-C7-C8 57°; C6-C7-C8-N9 71°; C2 on C3 equatorial; C7 on C6 equatorial; C7 on C8 equatorial	6.7

## C=C[C@@H]1CC[C@@](CF)(OCC[N+](=O)[O-])C1

conformer	shape	relative energy (kJ/mol)
1	C1-C2-C3-C4 -121°; C5-C6-C7-F8 -180°; C5-C6-O9-C10 -74°; C6-O9-C10-C11 157°; O9-C10-C11-N12 -63°	0.0
2	C1-C2-C3-C4 -2°; C5-C6-C7-F8 66°; C5-C6-O9-C10 -173°; C6-O9-C10-C11 -159°; O9-C10-C11-N12 63°	1.3
3	C1-C2-C3-C4 -7°; C5-C6-C7-F8 -64°; C5-C6-O9-C10 162°; C6-O9-C10-C11 157°; O9-C10-C11-N12 -64°	6.0
4	C1-C2-C3-C4 -122°; C5-C6-C7-F8 59°; C5-C6-O9-C10 -60°; C6-O9-C10-C11 159°; O9-C10-C11-N12 177°	8.9
5	C1-C2-C3-C4 -123°; C5-C6-C7-F8 -55°; C5-C6-O9-C10 69°; C6-O9-C10-C11 179°; O9-C10-C11-N12 -180°	9.7

## C=C[C@@H]1CC[C@](CF)(OCC[N+](=O)[O-])C1

conformer	shape	relative energy (kJ/mol)
1	C1-C2-C3-C4 -118°; C5-C6-C7-F8 -62°; C5-C6-O9-C10 176°; C6-O9-C10-C11 158°; O9-C10-C11-N12 -62°	0.0
2	C1-C2-C3-C4 -121°; C5-C6-C7-F8 -57°; C5-C6-O9-C10 68°; C6-O9-C10-C11 -156°; O9-C10-C11-N12 63°	0.6
3	C1-C2-C3-C4 -122°; C5-C6-C7-F8 63°; C5-C6-O9-C10 -58°; C6-O9-C10-C11 159°; O9-C10-C11-N12 -65°	3.8
4	C1-C2-C3-C4 110°; C5-C6-C7-F8 174°; C5-C6-O9-C10 62°; C6-O9-C10-C11 -159°; O9-C10-C11-N12 65°	4.8
5	C1-C2-C3-C4 120°; C5-C6-C7-F8 -58°; C5-C6-O9-C10 180°; C6-O9-C10-C11 159°; O9-C10-C11-N12 -65°	5.0

## C=C[C@@H]1CC[C@H](CO)OC1

conformer	shape	relative energy (kJ/mol)
1	C1-C2-C3-C4 -111°; C5-C6-C7-O8 -180°; C6-C7-O8-H22 50°; C2 on C3 axial; C7 on C6 equatorial	0.0
2	C1-C2-C3-C4 -11°; C5-C6-C7-O8 -180°; C6-C7-O8-H22 49°; C2 on C3 axial; C7 on C6 equatorial	3.0
3	C1-C2-C3-C4 2°; C5-C6-C7-O8 -177°; C6-C7-O8-H22 37°; C2 on C3 equatorial; C7 on C6 axial; hydrogen bond O8-H···O9 2.20 Å	8.3
4	C1-C2-C3-C4 115°; C5-C6-C7-O8 63°; C6-C7-O8-H22 -76°; C2 on C3 axial; C7 on C6 equatorial	11.8
5	C1-C2-C3-C4 -12°; C5-C6-C7-O8 63°; C6-C7-O8-H22 74°; C2 on C3 axial; C7 on C6 equatorial	14.4